Conformers of CS[C@@H]1CC[C@H](NC[C@]23CCCS[C@H]2CCC3)CC1, calculated (isolated molecules, atoms numbered as in the SMILES, hydrogens last, machine-learned potential, ±0.4 kJ/mol)

{"conformer": "1", "shape": "C1-S2-C3-C4 -169°; C5-C6-N7-C8 159°; C6-N7-C8-C9 155°; N7-C8-C9-C10 171°; S2 on C3 axial; N7 on C6 equatorial; C8 on C9 axial; C17 on C9 equatorial; C15 on C14 axial", "energy_above_the_lowest_kj_per_mol": 0.00}
{"conformer": "2", "shape": "C1-S2-C3-C4 64°; C5-C6-N7-C8 75°; C6-N7-C8-C9 -174°; N7-C8-C9-C10 -62°", "energy_above_the_lowest_kj_per_mol": 13.21}
{"conformer": "3", "shape": "C1-S2-C3-C4 -165°; C5-C6-N7-C8 82°; C6-N7-C8-C9 -176°; N7-C8-C9-C10 -56°", "energy_above_the_lowest_kj_per_mol": 28.26}
{"conformer": "4", "shape": "C1-S2-C3-C4 178°; C5-C6-N7-C8 66°; C6-N7-C8-C9 -178°; N7-C8-C9-C10 -175°", "energy_above_the_lowest_kj_per_mol": 30.12}
{"conformer": "5", "shape": "C1-S2-C3-C4 179°; C5-C6-N7-C8 170°; C6-N7-C8-C9 -169°; N7-C8-C9-C10 -177°", "energy_above_the_lowest_kj_per_mol": 32.27}